Calculated conformers (gas phase, atoms numbered as in the SMILES, hydrogens last, ±0.1 kcal/mol):

**COC(=O)[C@H]1C[C@H](CN)[C@@H]2CC[C@@H](Sc3ccccn3)[C@]2(Br)C1**

conformer,shape,energy above the lowest (kcal/mol)
1,C1-O2-C3-O4 -6°; O2-C3-C5-C6 -179°; C6-C7-C8-N9 65°; C7-C8-N9-H33 -63°; C12-C13-S14-C15 -71°; C3 on C5 axial; C8 on C7 equatorial; C11 on C10 axial; C13 on C21 equatorial; Br22 on C21 axial,0.00
2,C1-O2-C3-O4 -6°; O2-C3-C5-C6 -179°; C6-C7-C8-N9 72°; C7-C8-N9-H33 -61°; C12-C13-S14-C15 -162°; C3 on C5 axial; C8 on C7 equatorial; C11 on C10 axial; C13 on C21 equatorial; Br22 on C21 axial,1.15
3,C1-O2-C3-O4 0°; O2-C3-C5-C6 -56°; C6-C7-C8-N9 65°; C7-C8-N9-H33 54°; C12-C13-S14-C15 -139°,1.57
4,C1-O2-C3-O4 -6°; O2-C3-C5-C6 -180°; C6-C7-C8-N9 177°; C7-C8-N9-H33 62°; C12-C13-S14-C15 61°; C3 on C5 axial; C8 on C7 equatorial; C11 on C10 axial; C13 on C21 equatorial; Br22 on C21 axial,2.19
5,C1-O2-C3-O4 -1°; O2-C3-C5-C6 -78°; C6-C7-C8-N9 60°; C7-C8-N9-H33 -174°; C12-C13-S14-C15 -84°,2.36

**COC(=O)[C@H]1C[C@@H](CN)[C@H]2CC[C@H](Sc3ccccn3)[C@]2(Br)C1**

conformer,shape,energy above the lowest (kcal/mol)
1,C1-O2-C3-O4 -5°; O2-C3-C5-C6 -178°; C6-C7-C8-N9 -55°; C7-C8-N9-H33 -157°; C12-C13-S14-C15 74°; C3 on C5 axial; C8 on C7 axial; C11 on C10 equatorial; C13 on C21 equatorial; Br22 on C21 axial,0.00
2,C1-O2-C3-O4 -5°; O2-C3-C5-C6 -179°; C6-C7-C8-N9 -157°; C7-C8-N9-H33 -173°; C12-C13-S14-C15 73°; C3 on C5 axial; C8 on C7 axial; C11 on C10 equatorial; C13 on C21 equatorial; Br22 on C21 axial,2.47
3,C1-O2-C3-O4 0°; O2-C3-C5-C6 -50°; C6-C7-C8-N9 -159°; C7-C8-N9-H33 -175°; C12-C13-S14-C15 155°,2.97
4,C1-O2-C3-O4 0°; O2-C3-C5-C6 -53°; C6-C7-C8-N9 -57°; C7-C8-N9-H33 174°; C12-C13-S14-C15 155°,3.12
5,C1-O2-C3-O4 -1°; O2-C3-C5-C6 171°; C6-C7-C8-N9 -56°; C7-C8-N9-H33 -54°; C12-C13-S14-C15 74°,4.36

**COC(=O)[C@H]1C[C@H](CO)[C@H]1NN**

conformer,shape,energy above the lowest (kcal/mol)
1,C1-O2-C3-O4 1°; O2-C3-C5-C6 106°; C6-C7-C8-O9 -171°; C7-C8-O9-H22 48°; C7-C10-N11-N12 -63°; hydrogen bond N11-H···O4 2.16 Å,0.00
2,C1-O2-C3-O4 -1°; O2-C3-C5-C6 168°; C6-C7-C8-O9 -172°; C7-C8-O9-H22 37°; C7-C10-N11-N12 172°,0.80
3,C1-O2-C3-O4 3°; O2-C3-C5-C6 -8°; C6-C7-C8-O9 -176°; C7-C8-O9-H22 36°; C7-C10-N11-N12 -76°,0.88
4,C1-O2-C3-O4 -2°; O2-C3-C5-C6 163°; C6-C7-C8-O9 70°; C7-C8-O9-H22 179°; C7-C10-N11-N12 172°,2.43
5,C1-O2-C3-O4 1°; O2-C3-C5-C6 -53°; C6-C7-C8-O9 -174°; C7-C8-O9-H22 -178°; C7-C10-N11-N12 -72°; hydrogen bond N12-H···O9 2.18 Å,3.46